Conformers, calculated (isolated molecules, atoms numbered as in the SMILES, hydrogens last, ±0.1 kcal/mol)

CCOc1ccccc1:

conformer: shape | relative energy (kcal/mol)
1: C1-C2-O3-C4 180°; C2-O3-C4-C5 0° | 0.00
2: C1-C2-O3-C4 -78°; C2-O3-C4-C5 177° | 1.20

19
CCOc1ccccc1 conformer 1, 0.00 kcal/mol
C 1.090 2.064 -2.381
C 1.131 1.069 -1.249
O -0.212 0.785 -0.886
C -0.413 -0.101 0.125
C 0.606 -0.746 0.820
C 0.279 -1.636 1.843
C -1.043 -1.885 2.177
C -2.055 -1.233 1.474
C -1.747 -0.348 0.456
H 2.102 2.311 -2.696
H 0.589 2.977 -2.066
H 0.552 1.649 -3.231
H 1.666 1.477 -0.387
H 1.632 0.147 -1.556
H 1.643 -0.570 0.581
H 1.076 -2.134 2.379
H -1.286 -2.575 2.972
H -3.091 -1.416 1.723
H -2.519 0.166 -0.098

19
CCOc1ccccc1 conformer 2, 1.20 kcal/mol
C -0.460 0.776 2.588
C 0.494 1.456 1.628
O -0.034 1.537 0.310
C 0.005 0.423 -0.471
C -0.585 0.556 -1.731
C -0.587 -0.511 -2.614
C -0.004 -1.726 -2.258
C 0.578 -1.853 -1.006
C 0.588 -0.788 -0.106
H -1.403 1.319 2.623
H -0.667 -0.249 2.288
H -0.031 0.762 3.589
H 0.653 2.491 1.921
H 1.469 0.964 1.609
H -1.032 1.504 -1.992
H -1.046 -0.395 -3.585
H -0.010 -2.558 -2.946
H 1.030 -2.790 -0.712
H 1.041 -0.921 0.864

CCS(C)(=O)=O:

conformer: shape; relative energy (kcal/mol)
1: C1-C2-S3-C4 180°; 0.00
2: C1-C2-S3-C4 66°; 0.15

14
CCS(C)(=O)=O conformer 1, 0.00 kcal/mol
C -0.632 0.323 1.917
C 0.040 -0.416 0.770
S -0.118 0.534 -0.724
C 0.710 -0.457 -1.929
O 0.627 1.750 -0.562
O -1.508 0.589 -1.074
H -0.167 1.295 2.068
H -0.533 -0.256 2.832
H -1.688 0.470 1.709
H -0.428 -1.381 0.578
H 1.107 -0.555 0.942
H 0.203 -1.414 -2.017
H 1.751 -0.577 -1.644
H 0.637 0.094 -2.864

14
CCS(C)(=O)=O conformer 2, 0.15 kcal/mol
C 0.822 1.153 -0.986
C 1.055 -0.191 -0.319
S -0.017 -0.498 1.064
C -1.632 -0.608 0.354
O 0.318 -1.789 1.589
O 0.010 0.656 1.916
H 1.585 1.324 -1.742
H -0.148 1.194 -1.478
H 0.874 1.954 -0.252
H 2.047 -0.255 0.131
H 0.938 -1.034 -0.997
H -2.295 -0.846 1.183
H -1.650 -1.408 -0.381
H -1.908 0.347 -0.082

CCc1ccncc1:

1: C1-C2-C3-C4 -89°; 0.00
2: C1-C2-C3-C4 -180°; 0.61

17
CCc1ccncc1 conformer 1, 0.00 kcal/mol
C -0.251 -2.014 1.167
C -0.095 -1.543 -0.279
C 0.026 -0.049 -0.360
C -1.096 0.768 -0.471
C -0.937 2.148 -0.495
N 0.246 2.762 -0.417
C 1.320 1.975 -0.311
C 1.262 0.587 -0.279
H 0.609 -1.711 1.764
H -1.140 -1.577 1.620
H -0.338 -3.098 1.216
H 0.789 -2.002 -0.721
H -0.956 -1.868 -0.865
H -2.086 0.337 -0.540
H -1.801 2.793 -0.584
H 2.274 2.481 -0.251
H 2.174 0.011 -0.195

17
CCc1ccncc1 conformer 2, 0.61 kcal/mol
C 1.553 -1.140 -1.461
C 0.076 -1.058 -1.112
C -0.279 -0.072 -0.028
C -1.608 0.072 0.373
C -1.931 0.976 1.372
N -1.033 1.745 1.999
C 0.235 1.606 1.613
C 0.657 0.726 0.619
H 1.930 -0.184 -1.821
H 2.149 -1.434 -0.597
H 1.715 -1.878 -2.243
H -0.497 -0.799 -2.004
H -0.283 -2.042 -0.803
H -2.388 -0.519 -0.090
H -2.959 1.093 1.691
H 0.957 2.231 2.123
H 1.706 0.676 0.368